Calculated positions (Å), relaxed molecules. Atoms in the order of the SMILES, hydrogens last

## C=C/C=C(/C#CC)C(=O)C(=C)C

Bonds of each atom but hydrogen, with their lengths:
C1: C2 1.340, H13 1.080, H14 1.082
C2: C1 1.340, C3 1.447, H15 1.081
C3: C2 1.447, C4 1.353, H16 1.085
C4: C3 1.353, C5 1.425, C8 1.507
C5: C4 1.425, C6 1.210
C6: C5 1.210, C7 1.458
C7: C6 1.458, H17 1.088, H18 1.089, H19 1.089
C8: C4 1.507, O9 1.216, C10 1.491
O9: C8 1.216
C10: C8 1.491, C11 1.337, C12 1.496
C11: C10 1.337, H20 1.081, H21 1.081
C12: C10 1.496, H22 1.088, H23 1.089, H24 1.088

C3=C4 Z: C2 and C8 on the same side

{"atoms": ["C", "C", "C", "C", "C", "C", "C", "C", "O", "C", "C", "C", "H", "H", "H", "H", "H", "H", "H", "H", "H", "H", "H", "H"],
 "positions": [[-3.931, -1.158, 0.877], [-2.593, -1.117, 0.808], [-1.907, -0.386, -0.236], [-0.567, -0.259, -0.371], [0.002, 0.492, -1.44], [0.519, 1.1, -2.349], [1.145, 1.837, -3.44], [0.384, -0.936, 0.582], [0.287, -2.127, 0.808], [1.434, -0.128, 1.265], [1.346, 1.206, 1.304], [2.506, -0.909, 1.958], [-4.437, -1.707, 1.657], [-4.544, -0.647, 0.146], [-1.997, -1.648, 1.537], [-2.532, 0.121, -0.963], [0.394, 2.326, -4.057], [1.722, 1.166, -4.074], [1.818, 2.6, -3.053], [0.55, 1.737, 0.802], [2.073, 1.792, 1.849], [2.073, -1.581, 2.696], [3.046, -1.532, 1.246], [3.208, -0.239, 2.449]]}

## NC[C@@H]1CC[C@@H](C2CCC2)C1=O

Bonds of each atom but hydrogen, with their lengths:
N1: C2 1.463, H13 1.010, H14 1.012
C2: N1 1.463, C3 1.519, H15 1.094, H16 1.091
C3: C2 1.519, C4 1.527, C11 1.523, H17 1.097
C4: C3 1.527, C5 1.533, H18 1.092, H19 1.088
C5: C4 1.533, C6 1.532, H20 1.094, H21 1.088
C6: C5 1.532, C7 1.511, C11 1.523, H22 1.098
C7: C6 1.511, C8 1.544, C10 1.546, H23 1.094
C8: C7 1.544, C9 1.546, H24 1.085, H25 1.089
C9: C8 1.546, C10 1.545, H26 1.087, H27 1.090
C10: C7 1.546, C9 1.545, H28 1.088, H29 1.091
C11: C3 1.523, C6 1.523, O12 1.210
O12: C11 1.210

C6 [C@@H]: H22, C7, C11 clockwise seen from C5

{"atoms": ["N", "C", "C", "C", "C", "C", "C", "C", "C", "C", "C", "O", "H", "H", "H", "H", "H", "H", "H", "H", "H", "H", "H", "H", "H", "H", "H", "H", "H"],
 "positions": [[2.084, 2.096, 1.99], [1.548, 0.993, 2.788], [0.956, -0.07, 1.878], [1.922, -0.814, 0.959], [1.024, -1.327, -0.173], [0.058, -0.168, -0.441], [-1.27, -0.547, -1.055], [-2.242, 0.557, -1.524], [-2.618, -0.351, -2.717], [-1.287, -1.104, -2.497], [-0.072, 0.511, 0.916], [-0.852, 1.396, 1.187], [2.689, 2.676, 2.553], [1.321, 2.686, 1.682], [0.782, 1.314, 3.5], [2.366, 0.553, 3.36], [0.41, -0.799, 2.49], [2.653, -0.102, 0.57], [2.458, -1.611, 1.47], [0.454, -2.195, 0.171], [1.58, -1.626, -1.059], [0.553, 0.568, -1.089], [-1.794, -1.239, -0.389], [-3.022, 0.872, -0.838], [-1.69, 1.436, -1.855], [-2.782, 0.117, -3.684], [-3.473, -0.983, -2.478], [-1.27, -2.183, -2.634], [-0.484, -0.656, -3.084]]}